Conformers (calculated, gas phase, atoms numbered as in the SMILES, hydrogens last, machine-learned potential, ±0.1 kcal/mol)

**Fc1ccc(/C=C/[C@H]2C[C@H]2CCl)cc1**

conformer: shape | relative energy (kcal/mol)
1: C4-C5-C6-C7 -157°; C6-C7-C8-C9 21°; C9-C10-C11-Cl12 151° | 0.00
2: C4-C5-C6-C7 160°; C6-C7-C8-C9 144°; C9-C10-C11-Cl12 149° | 0.48
3: C4-C5-C6-C7 11°; C6-C7-C8-C9 154°; C9-C10-C11-Cl12 -82° | 0.75
4: C4-C5-C6-C7 -166°; C6-C7-C8-C9 20°; C9-C10-C11-Cl12 -79° | 0.97

**Fc1ccc(/C=C/[C@H]2C[C@@H]2CCl)cc1**

1: C4-C5-C6-C7 5°; C6-C7-C8-C9 21°; C9-C10-C11-Cl12 -150° | 0.00
2: C4-C5-C6-C7 -6°; C6-C7-C8-C9 -99°; C9-C10-C11-Cl12 -151° | 0.24
3: C4-C5-C6-C7 -168°; C6-C7-C8-C9 19°; C9-C10-C11-Cl12 80° | 0.28
4: C4-C5-C6-C7 163°; C6-C7-C8-C9 16°; C9-C10-C11-Cl12 81° | 0.45
5: C4-C5-C6-C7 -170°; C6-C7-C8-C9 17°; C9-C10-C11-Cl12 -37° | 1.00

**N#CC[C@H](CN)C(=O)O**

1: C2-C3-C4-C5 53°; C3-C4-C5-N6 171°; C4-C5-N6-H15 165°; C3-C4-C7-O8 -17°; C4-C7-O9-H17 -4°; hydrogen bond O9-H···N6 1.77 Å | 0.00
2: C2-C3-C4-C5 -51°; C3-C4-C5-N6 -59°; C4-C5-N6-H15 81°; C3-C4-C7-O8 -91°; C4-C7-O9-H17 4°; hydrogen bond O9-H···N6 1.78 Å | 0.26
3: C2-C3-C4-C5 -61°; C3-C4-C5-N6 178°; C4-C5-N6-H15 -161°; C3-C4-C7-O8 110°; C4-C7-O9-H17 179° | 0.99
4: C2-C3-C4-C5 55°; C3-C4-C5-N6 -81°; C4-C5-N6-H15 -165°; C3-C4-C7-O8 -66°; C4-C7-O9-H17 -7°; hydrogen bond O9-H···N6 1.72 Å | 1.03
5: C2-C3-C4-C5 -55°; C3-C4-C5-N6 -55°; C4-C5-N6-H15 -50°; C3-C4-C7-O8 29°; C4-C7-O9-H17 -176° | 1.20

17
N#CC[C@H](CN)C(=O)O conformer 1, 0.00 kcal/mol
N -2.262 2.026 1.115
C -1.468 1.233 1.395
C -0.418 0.260 1.701
C 0.149 -0.378 0.431
C 0.605 0.679 -0.576
N 1.328 0.046 -1.685
C -0.856 -1.383 -0.144
O -1.767 -1.818 0.507
O -0.631 -1.773 -1.398
H -0.837 -0.512 2.341
H 0.373 0.777 2.244
H 1.024 -0.967 0.728
H 1.202 1.431 -0.054
H -0.267 1.186 -0.987
H 1.420 0.682 -2.465
H 2.262 -0.219 -1.403
H 0.141 -1.271 -1.751

17
N#CC[C@H](CN)C(=O)O conformer 2, 0.26 kcal/mol
N 3.168 0.012 0.783
C 2.228 0.501 0.322
C 0.997 1.049 -0.245
C -0.246 0.565 0.527
C -0.279 -0.953 0.700
N -0.270 -1.632 -0.604
C -1.469 1.132 -0.192
O -1.947 2.192 0.108
O -1.940 0.401 -1.206
H 1.040 2.136 -0.217
H 0.940 0.753 -1.293
H -0.235 1.024 1.513
H 0.554 -1.256 1.337
H -1.203 -1.223 1.211
H 0.670 -1.679 -0.977
H -0.588 -2.586 -0.508
H -1.419 -0.435 -1.259

17
N#CC[C@H](CN)C(=O)O conformer 3, 0.99 kcal/mol
N 2.660 -0.476 -2.288
C 2.205 -0.307 -1.239
C 1.603 -0.094 0.076
C 0.087 -0.356 0.050
C -0.645 0.574 -0.905
N -2.063 0.244 -0.929
C -0.439 -0.198 1.458
O -1.141 0.699 1.845
O -0.002 -1.183 2.266
H 2.088 -0.756 0.791
H 1.801 0.934 0.383
H -0.090 -1.389 -0.250
H -0.438 1.610 -0.616
H -0.235 0.421 -1.903
H -2.501 0.628 -1.754
H -2.522 0.652 -0.126
H -0.366 -1.003 3.142

17
N#CC[C@H](CN)C(=O)O conformer 4, 1.03 kcal/mol
N -2.166 -1.253 1.361
C -1.729 -1.006 0.320
C -1.101 -0.709 -0.968
C 0.156 0.168 -0.842
C 1.222 -0.406 0.097
N 0.938 -0.144 1.514
C -0.270 1.623 -0.590
O -0.855 2.229 -1.450
O 0.023 2.159 0.587
H -0.840 -1.659 -1.435
H -1.824 -0.206 -1.609
H 0.587 0.191 -1.843
H 1.344 -1.471 -0.124
H 2.170 0.080 -0.132
H 1.758 -0.317 2.077
H 0.190 -0.728 1.865
H 0.398 1.449 1.172

**C=C(C(=O)CO)[C@]1(C)S[C@@H]1OC(=O)c1nc2c(s1)CCCN2**

1: C1-C2-C3-O4 -157°; C2-C3-C5-O6 40°; C3-C5-O6-H27 52°; C1-C2-C7-C8 101°; S9-C10-O11-C12 94°; hydrogen bond O6-H···N15 1.91 Å | 0.00
2: C1-C2-C3-O4 -153°; C2-C3-C5-O6 179°; C3-C5-O6-H27 -11°; C1-C2-C7-C8 96°; S9-C10-O11-C12 99°; hydrogen bond O6-H···O4 2.03 Å; hydrogen bond N22-H···O6 2.25 Å | 0.58
3: C1-C2-C3-O4 -170°; C2-C3-C5-O6 -177°; C3-C5-O6-H27 -8°; C1-C2-C7-C8 102°; S9-C10-O11-C12 148°; hydrogen bond O6-H···O4 2.00 Å | 2.90
4: C1-C2-C3-O4 -179°; C2-C3-C5-O6 179°; C3-C5-O6-H27 -1°; C1-C2-C7-C8 106°; S9-C10-O11-C12 144°; hydrogen bond O6-H···O4 1.99 Å | 3.77
5: C1-C2-C3-O4 162°; C2-C3-C5-O6 180°; C3-C5-O6-H27 1°; C1-C2-C7-C8 -89°; S9-C10-O11-C12 -174°; hydrogen bond O6-H···O4 1.99 Å | 5.83